Enthalpies of isomers of C19H37N3O2, calculated (isolated molecules, 298.15 K, machine-learned potential, ±0.015 eV)

| isomer | relative enthalpy (eV) |
| --- | --- |
| CCO[C@@]1(CC)NCCN1C[C@@H]1CC[C@@H](NC(C)=O)[C@@H](C(C)C)C1 | 0.140 |
| CCO[C@@]1(CC)NCCN1C[C@@H]1CC[C@@H](NC(C)=O)[C@H](C(C)C)C1 | 0.099 |
| CCO[C@@]1(CC)NCCN1C[C@@H]1CC[C@H](NC(C)=O)[C@H](C(C)C)C1 | 0.000 |